Conformers (calculated, gas phase, atoms numbered as in the SMILES, hydrogens last, ±0.4 kJ/mol):

COP(=O)(C[C@H](O)C[N+](=O)[O-])OC:

{"conformer": "1", "shape": "C1-O2-P3-O4 -37°; O2-P3-C5-C6 -164°; P3-C5-C6-O7 66°; C5-C6-O7-H20 -52°; C5-C6-C8-N9 -56°; hydrogen bond O7-H···O4 1.98 Å", "energy_above_the_lowest_kj_per_mol": 0.00}
{"conformer": "2", "shape": "C1-O2-P3-O4 49°; O2-P3-C5-C6 -86°; P3-C5-C6-O7 -64°; C5-C6-O7-H20 53°; C5-C6-C8-N9 -61°; hydrogen bond O7-H···O4 1.92 Å", "energy_above_the_lowest_kj_per_mol": 0.76}
{"conformer": "3", "shape": "C1-O2-P3-O4 -36°; O2-P3-C5-C6 -160°; P3-C5-C6-O7 63°; C5-C6-O7-H20 -54°; C5-C6-C8-N9 -172°; hydrogen bond O7-H···O4 1.98 Å", "energy_above_the_lowest_kj_per_mol": 4.56}
{"conformer": "4", "shape": "C1-O2-P3-O4 -55°; O2-P3-C5-C6 166°; P3-C5-C6-O7 -66°; C5-C6-O7-H20 55°; C5-C6-C8-N9 -175°; hydrogen bond O7-H···O4 1.96 Å", "energy_above_the_lowest_kj_per_mol": 5.08}
{"conformer": "5", "shape": "C1-O2-P3-O4 35°; O2-P3-C5-C6 167°; P3-C5-C6-O7 -180°; C5-C6-O7-H20 -70°; C5-C6-C8-N9 56°; hydrogen bond O7-H···O11 2.12 Å", "energy_above_the_lowest_kj_per_mol": 6.16}

COP(=O)(OC)OC[C@H](O)CC(C)(C)C:

{"conformer": "1", "shape": "C1-O2-P3-O4 52°; O2-P3-O5-C6 172°; O2-P3-O7-C8 -110°; P3-O7-C8-C9 -94°; O7-C8-C9-O10 59°; hydrogen bond O10-H···O4 1.96 Å", "energy_above_the_lowest_kj_per_mol": 0.00}
{"conformer": "2", "shape": "C1-O2-P3-O4 46°; O2-P3-O5-C6 139°; O2-P3-O7-C8 160°; P3-O7-C8-C9 74°; O7-C8-C9-O10 -71°; hydrogen bond O10-H···O4 1.88 Å", "energy_above_the_lowest_kj_per_mol": 1.54}
{"conformer": "3", "shape": "C1-O2-P3-O4 -46°; O2-P3-O5-C6 81°; O2-P3-O7-C8 -162°; P3-O7-C8-C9 -65°; O7-C8-C9-O10 -53°", "energy_above_the_lowest_kj_per_mol": 5.35}
{"conformer": "4", "shape": "C1-O2-P3-O4 -50°; O2-P3-O5-C6 90°; O2-P3-O7-C8 -144°; P3-O7-C8-C9 -74°; O7-C8-C9-O10 66°; hydrogen bond O10-H···O4 2.01 Å", "energy_above_the_lowest_kj_per_mol": 7.01}
{"conformer": "5", "shape": "C1-O2-P3-O4 50°; O2-P3-O5-C6 50°; O2-P3-O7-C8 176°; P3-O7-C8-C9 -81°; O7-C8-C9-O10 85°; hydrogen bond O10-H···O4 1.84 Å", "energy_above_the_lowest_kj_per_mol": 8.93}

COP(=O)(OC)OC[C@H](O)CC(C)C:

{"conformer": "1", "shape": "C1-O2-P3-O4 -48°; O2-P3-O5-C6 76°; O2-P3-O7-C8 -147°; P3-O7-C8-C9 94°; O7-C8-C9-O10 -52°; hydrogen bond O10-H···O4 1.96 Å", "energy_above_the_lowest_kj_per_mol": 0.00}
{"conformer": "2", "shape": "C1-O2-P3-O4 43°; O2-P3-O5-C6 -85°; O2-P3-O7-C8 -175°; P3-O7-C8-C9 -73°; O7-C8-C9-O10 81°; hydrogen bond O10-H···O4 1.87 Å", "energy_above_the_lowest_kj_per_mol": 2.21}
{"conformer": "3", "shape": "C1-O2-P3-O4 -52°; O2-P3-O5-C6 -166°; O2-P3-O7-C8 -49°; P3-O7-C8-C9 -163°; O7-C8-C9-O10 -58°", "energy_above_the_lowest_kj_per_mol": 5.88}
{"conformer": "4", "shape": "C1-O2-P3-O4 -52°; O2-P3-O5-C6 -164°; O2-P3-O7-C8 -62°; P3-O7-C8-C9 112°; O7-C8-C9-O10 -72°", "energy_above_the_lowest_kj_per_mol": 7.07}
{"conformer": "5", "shape": "C1-O2-P3-O4 -175°; O2-P3-O5-C6 -179°; O2-P3-O7-C8 105°; P3-O7-C8-C9 -76°; O7-C8-C9-O10 -60°", "energy_above_the_lowest_kj_per_mol": 9.36}

CP(C)(=O)C[C@H](O)CC(=O)O:

{"conformer": "1", "shape": "C1-P2-C5-C6 -84°; P2-C5-C6-O7 -61°; C5-C6-O7-H21 48°; C5-C6-C8-C9 56°; C6-C8-C9-O10 -134°; hydrogen bond O7-H···O4 1.80 Å; hydrogen bond O11-H···O7 1.79 Å", "energy_above_the_lowest_kj_per_mol": 0.00}
{"conformer": "2", "shape": "C1-P2-C5-C6 165°; P2-C5-C6-O7 -68°; C5-C6-O7-H21 54°; C5-C6-C8-C9 -69°; C6-C8-C9-O10 0°; hydrogen bond O7-H···O4 1.92 Å", "energy_above_the_lowest_kj_per_mol": 0.60}
{"conformer": "3", "shape": "C1-P2-C5-C6 -68°; P2-C5-C6-O7 68°; C5-C6-O7-H21 176°; C5-C6-C8-C9 -59°; C6-C8-C9-O10 -84°; hydrogen bond O11-H···O4 1.70 Å", "energy_above_the_lowest_kj_per_mol": 2.49}
{"conformer": "4", "shape": "C1-P2-C5-C6 -179°; P2-C5-C6-O7 71°; C5-C6-O7-H21 -159°; C5-C6-C8-C9 105°; C6-C8-C9-O10 77°; hydrogen bond O7-H···O10 2.11 Å; hydrogen bond O11-H···O4 1.66 Å", "energy_above_the_lowest_kj_per_mol": 6.02}
{"conformer": "5", "shape": "C1-P2-C5-C6 -152°; P2-C5-C6-O7 64°; C5-C6-O7-H21 -56°; C5-C6-C8-C9 -60°; C6-C8-C9-O10 -8°; hydrogen bond O7-H···O4 1.95 Å", "energy_above_the_lowest_kj_per_mol": 6.46}

CP(C)(=O)C[C@H](O)CCN:

{"conformer": "1", "shape": "C1-P2-C5-C6 172°; P2-C5-C6-O7 57°; C5-C6-O7-H20 -159°; C5-C6-C8-C9 -177°; C6-C8-C9-N10 -67°; hydrogen bond O7-H···N10 1.89 Å", "energy_above_the_lowest_kj_per_mol": 0.00}
{"conformer": "2", "shape": "C1-P2-C5-C6 178°; P2-C5-C6-O7 30°; C5-C6-O7-H20 -100°; C5-C6-C8-C9 63°; C6-C8-C9-N10 56°; hydrogen bond O7-H···N10 1.86 Å; hydrogen bond N10-H···O4 2.05 Å", "energy_above_the_lowest_kj_per_mol": 1.67}
{"conformer": "3", "shape": "C1-P2-C5-C6 165°; P2-C5-C6-O7 -66°; C5-C6-O7-H20 54°; C5-C6-C8-C9 -57°; C6-C8-C9-N10 -51°; hydrogen bond O7-H···O4 1.93 Å", "energy_above_the_lowest_kj_per_mol": 2.10}
{"conformer": "4", "shape": "C1-P2-C5-C6 -84°; P2-C5-C6-O7 -65°; C5-C6-O7-H20 53°; C5-C6-C8-C9 -179°; C6-C8-C9-N10 -76°; hydrogen bond O7-H···O4 1.89 Å; hydrogen bond N10-H···O7 2.20 Å", "energy_above_the_lowest_kj_per_mol": 2.11}
{"conformer": "5", "shape": "C1-P2-C5-C6 164°; P2-C5-C6-O7 -66°; C5-C6-O7-H20 53°; C5-C6-C8-C9 -178°; C6-C8-C9-N10 177°; hydrogen bond O7-H···O4 1.92 Å", "energy_above_the_lowest_kj_per_mol": 3.22}

CS(=O)(=O)C[C@H](O)CBr:

{"conformer": "1", "shape": "C1-S2-C5-C6 -78°; S2-C5-C6-O7 -71°; C5-C6-O7-H16 56°; C5-C6-C8-Br9 -68°; hydrogen bond O7-H···O4 1.98 Å", "energy_above_the_lowest_kj_per_mol": 0.00}
{"conformer": "2", "shape": "C1-S2-C5-C6 169°; S2-C5-C6-O7 -73°; C5-C6-O7-H16 54°; C5-C6-C8-Br9 -67°; hydrogen bond O7-H···O3 2.00 Å", "energy_above_the_lowest_kj_per_mol": 2.77}
{"conformer": "3", "shape": "C1-S2-C5-C6 74°; S2-C5-C6-O7 -72°; C5-C6-O7-H16 -177°; C5-C6-C8-Br9 179°", "energy_above_the_lowest_kj_per_mol": 3.42}
{"conformer": "4", "shape": "C1-S2-C5-C6 167°; S2-C5-C6-O7 -75°; C5-C6-O7-H16 55°; C5-C6-C8-Br9 55°; hydrogen bond O7-H···O4 2.02 Å", "energy_above_the_lowest_kj_per_mol": 4.36}
{"conformer": "5", "shape": "C1-S2-C5-C6 -161°; S2-C5-C6-O7 67°; C5-C6-O7-H16 -51°; C5-C6-C8-Br9 -64°; hydrogen bond O7-H···O4 1.96 Å", "energy_above_the_lowest_kj_per_mol": 5.40}

18
CS(=O)(=O)C[C@H](O)CBr conformer 1, 0.00 kJ/mol
C -1.09 -2.07 -0.47
S -0.35 -1.38 0.98
O -1.21 -1.65 2.09
O 1.03 -1.81 1.02
C -0.36 0.37 0.67
C 0.75 0.80 -0.28
O 2.02 0.72 0.34
C 0.61 2.26 -0.68
Br -0.96 2.52 -1.79
H -2.12 -1.75 -0.53
H -0.52 -1.78 -1.35
H -1.04 -3.15 -0.33
H -0.21 0.83 1.65
H -1.35 0.63 0.30
H 0.72 0.19 -1.19
H 2.12 -0.19 0.65
H 1.46 2.57 -1.27
H 0.49 2.90 0.18

18
CS(=O)(=O)C[C@H](O)CBr conformer 2, 2.77 kJ/mol
C 1.33 2.44 -0.21
S -0.07 1.49 0.32
O -0.01 1.39 1.76
O -1.24 2.03 -0.30
C 0.23 -0.13 -0.34
C -0.76 -1.12 0.27
O -0.45 -1.39 1.62
C -0.68 -2.47 -0.41
Br -1.29 -2.38 -2.25
H 2.23 2.01 0.21
H 1.36 2.44 -1.30
H 1.16 3.44 0.17
H 0.12 -0.06 -1.42
H 1.25 -0.42 -0.07
H -1.78 -0.72 0.17
H -0.39 -0.54 2.09
H -1.33 -3.17 0.10
H 0.33 -2.85 -0.42

18
CS(=O)(=O)C[C@H](O)CBr conformer 3, 3.42 kJ/mol
C 0.47 2.42 -0.18
S -0.79 1.53 0.67
O -0.36 1.30 2.01
O -2.04 2.18 0.42
C -0.89 -0.06 -0.14
C 0.26 -1.00 0.18
O 1.41 -0.49 -0.47
C -0.09 -2.39 -0.31
Br 1.38 -3.61 0.06
H 0.18 2.53 -1.22
H 1.41 1.89 -0.08
H 0.51 3.39 0.31
H -1.83 -0.46 0.23
H -0.97 0.11 -1.22
H 0.41 -1.02 1.26
H 2.13 -1.11 -0.30
H -0.23 -2.41 -1.39
H -0.96 -2.79 0.20

18
CS(=O)(=O)C[C@H](O)CBr conformer 4, 4.36 kJ/mol
C 0.60 -0.11 2.71
S -0.42 -0.59 1.36
O -1.77 -0.22 1.65
O -0.12 -1.96 1.03
C 0.16 0.41 0.00
C -0.43 -0.13 -1.30
O 0.21 -1.32 -1.70
C -0.31 0.86 -2.43
Br 1.51 1.48 -2.72
H 0.48 0.95 2.89
H 1.63 -0.36 2.49
H 0.24 -0.69 3.56
H 1.25 0.36 -0.03
H -0.17 1.43 0.20
H -1.50 -0.30 -1.16
H 0.15 -1.94 -0.97
H -0.90 1.75 -2.23
H -0.62 0.40 -3.36